Computed conformers (isolated molecules, atoms numbered as in the SMILES, hydrogens last, from a machine-learned potential, ±0.4 kJ/mol)

C(=N\c1ccnnc1)/[C@@]12CCC[C@@H]1CNCN2:

conformer: shape, energy above the lowest (kJ/mol)
1: C1-N2-C3-C4 129°; N2-C1-C9-C10 139°; C1 on C9 equatorial; C10 on C9 axial; C12 on C13 equatorial, 0.0
2: C1-N2-C3-C4 52°; N2-C1-C9-C10 142°; C1 on C9 equatorial; C10 on C9 axial; C12 on C13 equatorial, 0.4
3: C1-N2-C3-C4 133°; N2-C1-C9-C10 -11°; C1 on C9 equatorial; C10 on C9 axial; C12 on C13 equatorial, 1.9
4: C1-N2-C3-C4 131°; N2-C1-C9-C10 -116°, 3.5
5: C1-N2-C3-C4 132°; N2-C1-C9-C10 -103°, 9.0

CC[C@@H]1COC[C@@H]1[C@@H](N)CO[C@@H]1SCC[C@H]2c3ncncc3[C@@H]12:

1: C1-C2-C3-C4 -65°; C6-C7-C8-N9 -57°; C7-C8-N9-H36 49°; C7-C8-C10-O11 175°; C8-C10-O11-C12 176°; hydrogen bond N9-H···O5 2.28 Å, 0.0
2: C1-C2-C3-C4 -64°; C6-C7-C8-N9 -56°; C7-C8-N9-H36 45°; C7-C8-C10-O11 178°; C8-C10-O11-C12 -81°; hydrogen bond N9-H···O5 2.25 Å, 4.1
3: C1-C2-C3-C4 53°; C6-C7-C8-N9 57°; C7-C8-N9-H36 61°; C7-C8-C10-O11 -60°; C8-C10-O11-C12 171°, 4.1
4: C1-C2-C3-C4 -174°; C6-C7-C8-N9 -51°; C7-C8-N9-H36 172°; C7-C8-C10-O11 -63°; C8-C10-O11-C12 -176°, 4.4
5: C1-C2-C3-C4 -173°; C6-C7-C8-N9 -51°; C7-C8-N9-H36 35°; C7-C8-C10-O11 51°; C8-C10-O11-C12 79°, 15.9

CC[C@@H]1COC[C@@H]1[C@@H](N)CO[C@H]1SCC[C@@H]2c3ncncc3[C@H]21:

1: C1-C2-C3-C4 -173°; C6-C7-C8-N9 -56°; C7-C8-N9-H36 49°; C7-C8-C10-O11 176°; C8-C10-O11-C12 176°; hydrogen bond N9-H···O5 2.29 Å, 0.0
2: C1-C2-C3-C4 -62°; C6-C7-C8-N9 43°; C7-C8-N9-H36 56°; C7-C8-C10-O11 -177°; C8-C10-O11-C12 -110°; O11 on C12 axial; C17 on C16 equatorial; C22 on C23 equatorial, 3.3
3: C1-C2-C3-C4 53°; C6-C7-C8-N9 58°; C7-C8-N9-H36 -66°; C7-C8-C10-O11 178°; C8-C10-O11-C12 176°, 4.7
4: C1-C2-C3-C4 -65°; C6-C7-C8-N9 -52°; C7-C8-N9-H36 -76°; C7-C8-C10-O11 168°; C8-C10-O11-C12 -106°; O11 on C12 axial; C17 on C16 equatorial; C22 on C23 equatorial, 6.1
5: C1-C2-C3-C4 53°; C6-C7-C8-N9 56°; C7-C8-N9-H36 61°; C7-C8-C10-O11 -60°; C8-C10-O11-C12 -180°, 6.2